Enthalpies of homolysis (computed, isolated molecules, 298.15 K, ±0.02 eV)

C=CCOC(=O)OCN:

| bond | radicals formed | enthalpy of homolysis (eV) |
| --- | --- | --- |
| C-O | allyl radical ([CH2]C=C) + NCOC([O])=O | 3.212 |
| C-H | C=C[CH]OC(=O)OCN + hydrogen atom ([H]) | 3.612 |
| C-O | C=CCOC([O])=O + [CH2]N | 3.812 |
| C-N | [CH2]OC(=O)OCC=C + amino radical ([NH2]) | 3.964 |
| C-H | C=CCOC(=O)O[CH]N + hydrogen atom ([H]) | 4.235 |
| C-C | vinyl radical ([CH]=C) + [CH2]OC(=O)OCN | 4.259 |
| C-O | C=CC[O] + NCO[C]=O | 4.395 |
| C-O | C=CCO[C]=O + NC[O] | 4.415 |
| N-H | C=CCOC(=O)OC[NH] + hydrogen atom ([H]) | 4.492 |
| C-H | C=[C]COC(=O)OCN + hydrogen atom ([H]) | 4.760 |
| C-H | [CH]=CCOC(=O)OCN + hydrogen atom ([H]) | 4.852 |

CCCOC(=O)OC:

| bond | radicals formed | enthalpy of homolysis (eV) |
| --- | --- | --- |
| C-O | CCCOC([O])=O + methyl radical ([CH3]) | 3.801 |
| C-C | ethyl radical ([CH2]C) + [CH2]OC(=O)OC | 3.893 |
| C-O | [CH2]CC + COC([O])=O | 3.916 |
| C-C | methyl radical ([CH3]) + [CH2]COC(=O)OC | 3.944 |
| C-H | CC[CH]OC(=O)OC + hydrogen atom ([H]) | 4.274 |
| C-H | [CH2]OC(=O)OCCC + hydrogen atom ([H]) | 4.325 |
| C-H | C[CH]COC(=O)OC + hydrogen atom ([H]) | 4.326 |
| C-H | [CH2]CCOC(=O)OC + hydrogen atom ([H]) | 4.415 |
| C-O | CCCO[C]=O + methoxy radical (C[O]) | 4.433 |
| C-O | CCC[O] + CO[C]=O | 4.447 |